## Vibrations of C#C[C@@H]1CC[C@@](C(C)C)(N(C)C)S1, C11H19NS, computed (isolated molecules, harmonic)

Vibrational wavenumbers, cm⁻¹: 59, 100, 102, 120, 168, 190, 203, 209, 231, 244, 265, 278, 302, 321, 364, 379, 389, 426, 453, 460, 482, 536, 540, 603, 624, 641, 650, 731, 775, 848, 879, 924, 940, 957, 968, 982, 1015, 1040, 1070, 1077, 1108, 1115, 1145, 1162, 1180, 1186, 1211, 1227, 1263, 1287, 1302, 1320, 1347, 1353, 1377, 1382, 1403, 1422, 1438, 1470, 1483, 1493, 1494, 1499, 1506, 1510, 1515, 1517, 1521, 1531, 2166, 2968, 2975, 3034, 3040, 3053, 3066, 3076, 3082, 3093, 3097, 3099, 3107, 3118, 3132, 3137, 3138, 3140, 3143, 3463
Zero-point energy: 7.652 eV
Entropy at 298.15 K (vibrations below 60 cm^-1 counted as 60): 490.9 J/(mol K)
Rotational constants (GHz): 1.024, 0.623, 0.502